Bond dissociation enthalpy by substituent (computed, isolated molecules, 298.15 K, ±0.5 kcal/mol)

substituent: molecule | product | bond dissociation enthalpy (kcal/mol)
chloro: ClN1CCOC(Br)C1 | ClN1CCO[C](Br)C1 + [H] | 94.8
methoxycarbonyl: COC(=O)N1CCOC(Br)C1 | COC(=O)N1CCO[C](Br)C1 + [H] | 98.6
dimethylamino: CN(C)N1CCOC(Br)C1 | CN(C)N1CCO[C](Br)C1 + [H] | 98.1
bromo: BrC1CN(Br)CCO1 | Br[C]1CN(Br)CCO1 + [H] | 95.8
benzyl: BrC1CN(Cc2ccccc2)CCO1 | Br[C]1CN(Cc2ccccc2)CCO1 + [H] | 98.3
trifluoromethyl: FC(F)(F)N1CCOC(Br)C1 | FC(F)(F)N1CCO[C](Br)C1 + [H] | 96.1
vinyl: C=CN1CCOC(Br)C1 | C=CN1CCO[C](Br)C1 + [H] | 97.9
formyl: O=CN1CCOC(Br)C1 | O=CN1CCO[C](Br)C1 + [H] | 98.7
tert-butyl: CC(C)(C)N1CCOC(Br)C1 | CC(C)(C)N1CCO[C](Br)C1 + [H] | 98.1
amino: NN1CCOC(Br)C1 | NN1CCO[C](Br)C1 + [H] | 97.6
aminomethyl: NCN1CCOC(Br)C1 | NCN1CCO[C](Br)C1 + [H] | 97.8
cyclopropyl: BrC1CN(C2CC2)CCO1 | Br[C]1CN(C2CC2)CCO1 + [H] | 95.7
isopropyl: CC(C)N1CCOC(Br)C1 | CC(C)N1CCO[C](Br)C1 + [H] | 98.0
phenyl: BrC1CN(c2ccccc2)CCO1 | Br[C]1CN(c2ccccc2)CCO1 + [H] | 98.4
methylsulfonyl: CS(=O)(=O)N1CCOC(Br)C1 | CS(=O)(=O)N1CCO[C](Br)C1 + [H] | 96.4
hydroxy: ON1CCOC(Br)C1 | ON1CCO[C](Br)C1 + [H] | 95.5
nitro: O=[N+]([O-])N1CCOC(Br)C1 | O=[N+]([O-])N1CCO[C](Br)C1 + [H] | 95.8
methoxy: CON1CCOC(Br)C1 | CON1CCO[C](Br)C1 + [H] | 98.0
acetoxy: CC(=O)ON1CCOC(Br)C1 | CC(=O)ON1CCO[C](Br)C1 + [H] | 97.6
acetamido: CC(=O)NN1CCOC(Br)C1 | CC(=O)NN1CCO[C](Br)C1 + [H] | 99.0

tert-butyl: CC(C)(C)CNCS(C)(=O)=O | [CH2]C(C)(C)C + CS(=O)(=O)C[NH] | 85.2
amino: CS(=O)(=O)CNCN | CS(=O)(=O)C[NH] + [CH2]N | 80.9
nitro: CS(=O)(=O)CNC[N+](=O)[O-] | CS(=O)(=O)C[NH] + [CH2][N+](=O)[O-] | 87.3
hydroxy: CS(=O)(=O)CNCO | CS(=O)(=O)C[NH] + [CH2]O | 88.5
methoxycarbonyl: COC(=O)CNCS(C)(=O)=O | [CH2]C(=O)OC + CS(=O)(=O)C[NH] | 81.9
cyclopropyl: CS(=O)(=O)CNCC1CC1 | CS(=O)(=O)C[NH] + [CH2]C1CC1 | 81.8
acetoxy: CC(=O)OCNCS(C)(=O)=O | [CH2]OC(C)=O + CS(=O)(=O)C[NH] | 89.4
chloro: CS(=O)(=O)CNCCl | CS(=O)(=O)C[NH] + [CH2]Cl | 86.2
mercapto: CS(=O)(=O)CNCS | CS(=O)(=O)C[NH] + [CH2]S | 79.3
formyl: CS(=O)(=O)CNCC=O | CS(=O)(=O)C[NH] + [CH2]C=O | 78.4
trifluoromethyl: CS(=O)(=O)CNCC(F)(F)F | CS(=O)(=O)C[NH] + [CH2]C(F)(F)F | 85.0
H: CNCS(C)(=O)=O | [CH3] + CS(=O)(=O)C[NH] | 83.1
carboxy: CS(=O)(=O)CNCC(=O)O | CS(=O)(=O)C[NH] + [CH2]C(=O)O | 81.3
ethyl: CCCNCS(C)(=O)=O | [CH2]CC + CS(=O)(=O)C[NH] | 84.2
isopropyl: CC(C)CNCS(C)(=O)=O | [CH2]C(C)C + CS(=O)(=O)C[NH] | 84.6
carbamoyl: CS(=O)(=O)CNCC(N)=O | CS(=O)(=O)C[NH] + [CH2]C(N)=O | 83.5
phenyl: CS(=O)(=O)CNCc1ccccc1 | CS(=O)(=O)C[NH] + [CH2]c1ccccc1 | 72.6
fluoro: CS(=O)(=O)CNCF | CS(=O)(=O)C[NH] + [CH2]F | 92.6
hydroxymethyl: CS(=O)(=O)CNCCO | CS(=O)(=O)C[NH] + [CH2]CO | 86.1
methylthio: CSCNCS(C)(=O)=O | [CH2]SC + CS(=O)(=O)C[NH] | 78.2